## Computed heats of reaction (isolated molecules, 298.15 K, ±0.9 kcal/mol)

reaction	reaction enthalpy (kcal/mol)	Gibbs energy of reaction (kcal/mol)
NNc1c(S(=O)(=O)CCl)nnc(O)c1O + O -> NNc1c(S(=O)(=O)CO)nnc(O)c1O + Cl	1.3	1.8
NNc1c(S(=O)(=O)CCl)nnc(O)c1O + ClCl -> NNc1c(S(=O)(=O)C(Cl)Cl)nnc(O)c1O + Cl	-21.6	-20.9